## Calculated enthalpies of isomers (isolated molecules, 298.15 K)

### C9H13NO4 (±0.6 kcal/mol)

isomer: relative enthalpy (kcal/mol)
- COC(=O)[C@@H]1CCC(=O)[C@H](C(N)=O)C1: 8.5
- COC(=O)[C@@H]1C[C@@H](C(N)=O)CCC1=O: 10.8
- CC(=O)N[C@@H]1C[C@@H](C(=O)O)CCC1=O: 0.0
- CC(=O)O[C@@H]1C[C@H](C(N)=O)CCC1=O: 7.0

### C14H19N3S (±0.3 kcal/mol)

- C(=C\[C@H]1CCCSC1)/[C@@H]1CCc2ncnnc2C1: 1.2
- C(=C\[C@@H]1CCc2ncnnc2C1)/[C@@H]1CCCSC1: 0.0
- C(=C/[C@@H]1CCc2ncnnc2C1)/[C@@H]1CCCSC1: 4.9
- C(=C/[C@H]1CCCSC1)/[C@@H]1CCc2ncnnc2C1: 0.9

### C9H13NO2 (±0.2 kcal/mol)

- C#CC[C@@H]1C(=O)OC[C@@H]1N(C)C: 0.4
- C#CC[C@@H]1C(=O)OC[C@H]1N(C)C: 0.0

### C19H17N3O2 (±0.3 kcal/mol)

- CC(=O)N(Cc1cccc(/C=N/O)n1)c1cccc2ccccc12: 0.0
- CC(=O)N(Cc1cccc(/C=N\O)n1)c1cccc2ccccc12: 0.0

### C8H11F3O2 (±0.2 kcal/mol)

- CC(C)CC(=O)/C=C(\O)C(F)(F)F: 0.0
- CC(C)CC(=O)/C=C(/O)C(F)(F)F: 13.2

### C16H28F2N2O (±0.9 kcal/mol)

- CC(=O)N[C@@](C)([C@@H]1C[C@@H]2CCNC[C@@]21C(F)F)C(C)(C)C: 0.0
- CN(CC(F)F)[C@@H]1[C@@H](CO)[C@@]2(C)[C@@H]1CN[C@@H]1CCCC[C@@H]12: 19.7